## Deprotonation enthalpies, computed (isolated molecules, 298.15 K, ±0.02 eV)

### NCCNc1cccc(Cl)c1

| ion formed | atom | deprotonation enthalpy (eV) |
| --- | --- | --- |
| NCC[N-]c1cccc(Cl)c1 | N | 15.376 |
| [NH-]CCNc1cccc(Cl)c1 | N | 16.396 |

### C=CC(NC=CP(C)C)C(F)F

| ion formed | atom | deprotonation enthalpy (eV) |
| --- | --- | --- |
| C=CC([N-]C=CP(C)C)C(F)F | N | 15.182 |

### CCC(=O)COP(=O)(O)O

| ion formed | atom | deprotonation enthalpy (eV) |
| --- | --- | --- |
| CCC(=O)COP(=O)([O-])O | O | 14.253 |

### C#CCC=CC(OC=C)N(C)C

| ion formed | atom | deprotonation enthalpy (eV) |
| --- | --- | --- |
| [C-]#CCC=CC(OC=C)N(C)C | C | 16.308 |

### CC(C)c1ccc2nc(C(N)=O)[nH]c2c1

| ion formed | atom | deprotonation enthalpy (eV) |
| --- | --- | --- |
| CC(C)c1ccc2nc(C(N)=O)[n-]c2c1 | N | 14.672 |
| CC(C)c1ccc2nc(C([NH-])=O)[nH]c2c1 | N | 15.289 |